Vibrations, computed (gas phase, harmonic):

**CN[C@@H]1[C@@H]([N+](=O)[O-])OCN1[C@H](SCC#N)c1nc[nH]n1, C9H13N7O3S**

Frequencies (harmonic, cm-1): 34, 50, 54, 65, 74, 83, 96, 102, 121, 149, 161, 172, 201, 209, 252, 261, 271, 305, 316, 360, 373, 402, 432, 459, 508, 522, 573, 648, 680, 710, 737, 754, 768, 781, 804, 842, 864, 876, 892, 908, 928, 952, 996, 999, 1001, 1006, 1021, 1108, 1123, 1140, 1161, 1166, 1169, 1173, 1207, 1215, 1225, 1238, 1260, 1271, 1293, 1300, 1316, 1346, 1362, 1387, 1394, 1405, 1451, 1461, 1465, 1485, 1487, 1494, 1507, 1524, 1552, 1558, 1619, 2290, 2990, 3040, 3067, 3078, 3086, 3093, 3112, 3132, 3136, 3150, 3276, 3507, 3674
Zero-point energy: 6.836 eV
Entropy at 298.15 K (vibrations below 60 cm^-1 counted as 60): 596.9 J/(mol K)
Rotational constants (GHz): 0.424, 0.314, 0.244

**CC(=O)Oc1ccc2ccc(C(C)=O)nc2c1, C13H11NO3**

Frequencies (harmonic, cm-1): 29, 44, 56, 83, 87, 90, 131, 150, 168, 245, 276, 303, 317, 348, 415, 422, 478, 487, 513, 516, 585, 593, 618, 633, 653, 685, 695, 776, 788, 795, 822, 869, 891, 926, 960, 970, 973, 988, 1006, 1028, 1045, 1071, 1105, 1146, 1157, 1187, 1224, 1248, 1264, 1298, 1337, 1370, 1402, 1409, 1417, 1464, 1468, 1474, 1480, 1483, 1487, 1547, 1613, 1640, 1674, 1755, 1824, 3058, 3068, 3131, 3144, 3170, 3183, 3185, 3187, 3219, 3220, 3226
Zero-point energy: 5.815 eV
Entropy at 298.15 K (vibrations below 60 cm^-1 counted as 60): 522.7 J/(mol K)
Rotational constants (GHz): 1.238, 0.219, 0.192

**CC(=O)[C@@]1(O)CN[C@@]2(S(N)(=O)=O)CC[C@](C)(NO)[C@H]21, C10H19N3O5S**

Frequencies (harmonic, cm-1): 42, 64, 86, 99, 116, 141, 152, 162, 179, 182, 212, 234, 243, 254, 292, 295, 303, 308, 320, 345, 351, 388, 398, 418, 434, 460, 479, 498, 505, 512, 534, 580, 589, 629, 630, 651, 657, 701, 756, 797, 826, 881, 884, 896, 929, 943, 970, 979, 1005, 1016, 1021, 1043, 1062, 1066, 1083, 1096, 1115, 1129, 1148, 1164, 1172, 1185, 1206, 1220, 1242, 1245, 1267, 1291, 1304, 1338, 1349, 1352, 1363, 1371, 1383, 1394, 1416, 1433, 1453, 1482, 1486, 1496, 1498, 1508, 1512, 1523, 1537, 1591, 1749, 3045, 3052, 3053, 3074, 3080, 3095, 3100, 3122, 3128, 3129, 3137, 3150, 3166, 3464, 3529, 3546, 3643, 3681, 3842
Zero-point energy: 8.534 eV
Entropy at 298.15 K (vibrations below 60 cm^-1 counted as 60): 577.5 J/(mol K)
Rotational constants (GHz): 0.523, 0.337, 0.284

**CC(=O)[C@@]1(O)CN[C@]2(S(N)(=O)=O)CC[C@@](C)(NO)[C@@H]12, C10H19N3O5S**

Frequencies (harmonic, cm-1): 62, 84, 94, 106, 128, 148, 156, 171, 188, 202, 208, 217, 234, 251, 268, 271, 291, 300, 323, 326, 332, 356, 389, 400, 423, 452, 466, 479, 502, 530, 557, 581, 622, 628, 653, 665, 679, 711, 725, 812, 819, 869, 904, 929, 931, 954, 960, 974, 993, 1006, 1031, 1043, 1050, 1073, 1095, 1106, 1115, 1137, 1147, 1180, 1193, 1204, 1230, 1242, 1248, 1257, 1280, 1296, 1318, 1338, 1351, 1355, 1357, 1375, 1379, 1396, 1408, 1427, 1458, 1478, 1484, 1488, 1488, 1503, 1505, 1517, 1518, 1529, 1755, 2998, 3034, 3054, 3069, 3070, 3078, 3107, 3119, 3125, 3135, 3140, 3141, 3164, 3447, 3482, 3541, 3607, 3793, 3832
Zero-point energy: 8.531 eV
Entropy at 298.15 K (vibrations below 60 cm^-1 counted as 60): 574.1 J/(mol K)
Rotational constants (GHz): 0.434, 0.421, 0.321

**CC(=O)[C@@]1(O)CN[C@]2(S(N)(=O)=O)CC[C@@](C)(NO)[C@H]12, C10H19N3O5S**

Frequencies (harmonic, cm-1): 46, 70, 75, 90, 119, 135, 148, 166, 188, 204, 226, 241, 254, 265, 276, 297, 317, 318, 339, 352, 370, 382, 418, 422, 437, 444, 457, 494, 504, 522, 570, 589, 607, 629, 643, 674, 688, 764, 775, 831, 838, 868, 887, 912, 935, 953, 976, 989, 994, 1001, 1011, 1021, 1028, 1051, 1071, 1094, 1096, 1111, 1120, 1175, 1181, 1196, 1213, 1232, 1247, 1260, 1281, 1294, 1319, 1338, 1344, 1354, 1359, 1368, 1394, 1403, 1406, 1434, 1467, 1479, 1486, 1492, 1498, 1500, 1507, 1513, 1546, 1596, 1755, 3046, 3047, 3057, 3074, 3082, 3090, 3105, 3118, 3121, 3142, 3152, 3165, 3166, 3463, 3508, 3520, 3636, 3664, 3839
Zero-point energy: 8.551 eV
Entropy at 298.15 K (vibrations below 60 cm^-1 counted as 60): 574.6 J/(mol K)
Rotational constants (GHz): 0.466, 0.357, 0.270

**N#C[C@@H]1CCC[C@@H](CC(=O)N2CCNC2)NC1, C12H20N4O**

Frequencies (harmonic, cm-1): 20, 44, 55, 66, 67, 118, 133, 175, 183, 205, 218, 249, 286, 300, 311, 328, 356, 384, 454, 490, 518, 550, 568, 598, 601, 627, 711, 757, 794, 825, 840, 873, 881, 903, 931, 939, 963, 973, 997, 1006, 1028, 1046, 1071, 1084, 1085, 1114, 1120, 1136, 1150, 1160, 1187, 1202, 1210, 1231, 1238, 1253, 1257, 1266, 1289, 1297, 1317, 1324, 1335, 1350, 1361, 1373, 1377, 1392, 1402, 1405, 1419, 1432, 1446, 1450, 1481, 1493, 1495, 1498, 1509, 1516, 1525, 1546, 1552, 1707, 2286, 2954, 2980, 2982, 2992, 3013, 3030, 3032, 3043, 3055, 3063, 3068, 3078, 3081, 3094, 3105, 3107, 3108, 3120, 3525, 3559
Zero-point energy: 8.846 eV
Entropy at 298.15 K (vibrations below 60 cm^-1 counted as 60): 542.7 J/(mol K)
Rotational constants (GHz): 1.444, 0.179, 0.166